Conformers (calculated, gas phase, atoms numbered as in the SMILES, hydrogens last, from a machine-learned potential, ±0.1 kcal/mol)

C=C[C@H](S/C=C/[N+](=O)[O-])c1ccncc1

| conformer | shape | ΔE (kcal/mol) |
| --- | --- | --- |
| 1 | C1-C2-C3-S4 -114°; C2-C3-S4-C5 59°; C3-S4-C5-C6 170°; C5-C6-N7-O8 1°; C2-C3-C10-C11 63° | 0.00 |
| 2 | C1-C2-C3-S4 125°; C2-C3-S4-C5 169°; C3-S4-C5-C6 176°; C5-C6-N7-O8 179°; C2-C3-C10-C11 -108° | 0.79 |
| 3 | C1-C2-C3-S4 -111°; C2-C3-S4-C5 -173°; C3-S4-C5-C6 -176°; C5-C6-N7-O8 -1°; C2-C3-C10-C11 -115° | 0.84 |
| 4 | C1-C2-C3-S4 1°; C2-C3-S4-C5 -70°; C3-S4-C5-C6 174°; C5-C6-N7-O8 -179°; C2-C3-C10-C11 -155° | 1.00 |

C=C[C@H](S/C=C\[N+](=O)[O-])c1ccncc1

| conformer | shape | ΔE (kcal/mol) |
| --- | --- | --- |
| 1 | C1-C2-C3-S4 -116°; C2-C3-S4-C5 59°; C3-S4-C5-C6 177°; C5-C6-N7-O8 -178°; C2-C3-C10-C11 -120° | 0.00 |
| 2 | C1-C2-C3-S4 -117°; C2-C3-S4-C5 59°; C3-S4-C5-C6 178°; C5-C6-N7-O8 1°; C2-C3-C10-C11 -114° | 0.01 |
| 3 | C1-C2-C3-S4 -109°; C2-C3-S4-C5 -174°; C3-S4-C5-C6 -179°; C5-C6-N7-O8 180°; C2-C3-C10-C11 -111° | 0.47 |
| 4 | C1-C2-C3-S4 1°; C2-C3-S4-C5 -73°; C3-S4-C5-C6 179°; C5-C6-N7-O8 1°; C2-C3-C10-C11 -159° | 0.72 |
| 5 | C1-C2-C3-S4 6°; C2-C3-S4-C5 -179°; C3-S4-C5-C6 -177°; C5-C6-N7-O8 -1°; C2-C3-C10-C11 63° | 1.22 |

C=C(C)/C=C/C(=O)OCc1ccc([N+](=O)[O-])cc1

| conformer | shape | ΔE (kcal/mol) |
| --- | --- | --- |
| 1 | C1-C2-C4-C5 -179°; C4-C5-C6-O7 1°; C5-C6-O8-C9 -179°; C6-O8-C9-C10 85°; O8-C9-C10-C11 -96° | 0.00 |
| 2 | C1-C2-C4-C5 180°; C4-C5-C6-O7 0°; C5-C6-O8-C9 178°; C6-O8-C9-C10 -85°; O8-C9-C10-C11 -83° | 0.01 |
| 3 | C1-C2-C4-C5 180°; C4-C5-C6-O7 176°; C5-C6-O8-C9 178°; C6-O8-C9-C10 -85°; O8-C9-C10-C11 96° | 0.60 |
| 4 | C1-C2-C4-C5 -180°; C4-C5-C6-O7 0°; C5-C6-O8-C9 180°; C6-O8-C9-C10 178°; O8-C9-C10-C11 124° | 0.79 |